# Vibrations (calculated, gas phase, harmonic)

## CN(C)[C@H]1CC[C@H]([Si](C)(C)C)C1, C10H23NSi

Harmonic vibrations (cm^-1): 25, 48, 79, 112, 142, 148, 159, 164, 172, 177, 199, 210, 219, 258, 264, 305, 322, 339, 407, 457, 490, 535, 562, 627, 675, 695, 699, 707, 763, 764, 835, 856, 860, 872, 885, 934, 939, 946, 986, 1021, 1066, 1068, 1091, 1109, 1112, 1136, 1171, 1216, 1244, 1252, 1270, 1287, 1287, 1293, 1296, 1299, 1309, 1320, 1351, 1363, 1395, 1440, 1458, 1460, 1460, 1470, 1471, 1471, 1477, 1492, 1498, 1501, 1504, 1509, 1516, 1519, 2873, 2927, 2934, 3018, 3024, 3024, 3025, 3027, 3037, 3039, 3079, 3085, 3087, 3095, 3104, 3105, 3106, 3107, 3107, 3108, 3109, 3135, 3138
Zero-point energy: 197.8 kcal/mol
Entropy at 298.15 K (vibrations below 60 cm^-1 counted as 60): 526.6 J/(mol K)
Rotational constants (GHz): 1.491, 0.428, 0.385

## CC(=O)c1ncc(/N=C(\OCc2ccc(NO)nn2)N(C)C)cn1, C14H17N7O3

Harmonic vibrations (cm^-1): 16, 26, 33, 36, 45, 63, 73, 87, 98, 123, 131, 138, 140, 141, 162, 198, 220, 229, 255, 281, 303, 338, 353, 370, 379, 405, 411, 419, 427, 465, 469, 506, 520, 546, 577, 594, 611, 630, 644, 652, 728, 742, 767, 779, 799, 820, 852, 857, 882, 906, 947, 975, 979, 986, 995, 1025, 1044, 1047, 1053, 1070, 1087, 1092, 1132, 1135, 1144, 1177, 1195, 1223, 1233, 1260, 1264, 1274, 1277, 1309, 1332, 1333, 1376, 1396, 1406, 1408, 1418, 1440, 1447, 1456, 1462, 1469, 1476, 1487, 1491, 1498, 1503, 1507, 1513, 1549, 1569, 1610, 1618, 1636, 1678, 1768, 3028, 3037, 3057, 3061, 3109, 3109, 3110, 3130, 3166, 3166, 3168, 3169, 3192, 3195, 3234, 3532, 3820
Zero-point energy: 200.6 kcal/mol
Entropy at 298.15 K (vibrations below 60 cm^-1 counted as 60): 677.0 J/(mol K)
Rotational constants (GHz): 0.306, 0.168, 0.122

## C=C(C)/C=C/C(=O)CNC(C)=O, C9H13NO2

Harmonic vibrations (cm^-1): 27, 46, 50, 63, 66, 133, 153, 189, 203, 211, 212, 287, 375, 419, 451, 478, 494, 533, 570, 634, 648, 665, 710, 843, 868, 869, 931, 992, 1000, 1005, 1012, 1014, 1046, 1062, 1070, 1172, 1225, 1254, 1273, 1279, 1327, 1355, 1392, 1413, 1418, 1453, 1481, 1489, 1491, 1503, 1506, 1547, 1650, 1683, 1723, 1742, 3036, 3040, 3060, 3068, 3103, 3138, 3143, 3149, 3152, 3161, 3192, 3242, 3625
Zero-point energy: 129.8 kcal/mol
Entropy at 298.15 K (vibrations below 60 cm^-1 counted as 60): 496.5 J/(mol K)
Rotational constants (GHz): 2.136, 0.345, 0.299

## CP(C)C#C[C@H](O)CS(=O)(=O)c1nn[nH]n1, C7H11N4O3PS

Harmonic vibrations (cm^-1): 24, 39, 49, 63, 68, 86, 122, 155, 180, 190, 197, 209, 219, 260, 280, 309, 345, 361, 391, 404, 417, 492, 508, 515, 567, 599, 620, 684, 692, 724, 730, 762, 789, 836, 888, 897, 904, 932, 976, 1030, 1055, 1071, 1084, 1132, 1174, 1196, 1213, 1250, 1252, 1318, 1320, 1329, 1332, 1356, 1394, 1421, 1431, 1455, 1464, 1470, 1474, 1482, 1510, 2232, 3035, 3038, 3069, 3077, 3128, 3129, 3136, 3138, 3139, 3646, 3753
Zero-point energy: 123.3 kcal/mol
Entropy at 298.15 K (vibrations below 60 cm^-1 counted as 60): 560.6 J/(mol K)
Rotational constants (GHz): 0.618, 0.360, 0.275